Distorted molecules: computed forces (kcal/mol/Å, ±0.2) and positions (Å); atoms in the order of the SMILES, hydrogens last

CSC/C(CC#N)=N\O

Energy above the relaxed shape: 111.3 kcal/mol

atom Fx Fy Fz x y z
C1 -76.6 81.3 -68.7 -0.956 -2.218 0.553
S2 -52.2 -44.5 -22.6 -0.861 -1.422 -1.114
C3 -70.8 -7.7 61.7 0.572 -0.448 -1.059
C4 12.0 58.6 31.4 0.271 0.524 -0.054
C5 -64.8 -118.9 -305.4 -0.573 1.787 0.091
C6 82.4 126.8 -124.4 -0.227 2.497 -1.273
N7 -80.9 -121.2 160.4 0.236 3.193 -2.250
N8 106.1 -35.0 166.0 0.826 0.701 1.012
O9 -23.0 -15.7 -56.8 1.768 -0.375 1.435
H10 -31.1 -21.2 -2.4 -1.820 -2.798 0.573
H11 128.2 -88.0 20.8 -0.146 -2.713 0.600
H12 -3.1 39.0 47.5 -0.994 -1.442 1.216
H13 72.1 -42.8 25.6 1.444 -0.923 -0.946
H14 0.1 54.8 -116.4 0.657 0.078 -1.876
H15 3.7 27.6 48.0 -1.527 1.337 -0.410
H16 0.4 80.8 117.7 -0.601 2.481 0.748
H17 -2.3 26.1 17.4 2.227 -0.152 2.228

C=C[C@H](OC/C=C\[SiH3])[S@](C)=O

Energy above the relaxed shape: 262.5 kcal/mol

atom Fx Fy Fz x y z
C1 113.9 24.8 5.2 -0.461 -2.085 1.164
C2 71.1 -87.6 70.5 0.778 -1.526 1.039
C3 -27.5 63.4 -120.9 1.347 -0.290 0.755
O4 122.7 -34.1 101.5 0.096 0.670 0.097
C5 -276.6 -217.3 -150.1 0.053 1.280 1.460
C6 335.0 81.8 755.9 -1.596 2.043 0.813
C7 -284.4 -42.6 -618.0 -2.062 2.030 -0.150
Si8 1.0 2.3 5.6 -1.767 0.941 -1.632
S9 24.1 -13.5 67.3 2.476 -0.442 -0.848
C10 46.3 11.3 72.9 1.345 -1.415 -2.002
O11 -23.3 13.6 -33.7 3.585 -1.285 -0.217
H12 -67.0 13.5 -6.3 -1.106 -1.388 0.774
H13 -35.8 -20.9 -5.9 -0.334 -2.906 1.833
H14 -70.8 12.9 -17.6 1.842 -2.077 1.442
H15 -12.9 -14.0 -25.0 1.932 0.249 1.550
H16 21.1 -3.5 -0.1 -0.474 0.666 2.191
H17 133.4 245.6 51.1 0.384 2.081 1.649
H18 -10.7 -37.7 -69.6 -1.759 2.753 1.859
H19 -27.0 27.5 4.7 -2.939 2.511 -0.474
H20 12.2 -11.0 -1.0 -1.998 -0.458 -1.292
H21 -12.0 6.8 -12.4 -2.922 1.194 -2.461
H22 8.2 -9.1 -5.5 -0.606 1.412 -2.380
H23 -15.3 -2.7 -6.7 1.265 -2.355 -1.462
H24 -3.1 -13.9 -32.0 0.530 -0.694 -1.881
H25 -22.8 4.3 -29.7 2.155 -1.486 -2.717

CSC[C@](O)(C#N)C(C)(C)C

Energy above the relaxed shape: 114.9 kcal/mol

atom Fx Fy Fz x y z
C1 -30.1 -105.1 -26.8 0.819 -2.523 2.538
S2 36.9 14.5 -41.1 -0.815 -1.752 2.372
C3 18.5 78.7 304.5 -0.283 -0.344 1.174
C4 -21.2 80.2 -143.2 -0.301 -0.463 -0.143
O5 -70.0 -75.9 2.8 -1.493 -0.911 -0.571
C6 110.7 -110.7 -36.2 0.764 -1.179 -0.627
N7 -30.2 31.1 7.6 1.640 -1.902 -0.924
C8 32.7 97.5 31.9 -0.192 0.892 -0.907
C9 -83.1 -231.6 102.4 1.214 1.714 -0.526
C10 21.7 -53.6 75.0 -0.133 0.624 -2.399
C11 34.8 -182.2 -67.8 -1.402 1.972 -0.465
H12 24.9 27.6 17.0 1.526 -1.935 3.022
H13 13.1 34.1 -15.2 0.576 -3.448 3.188
H14 -22.7 34.4 34.7 1.261 -3.043 1.584
H15 -42.6 -40.2 -47.5 0.677 0.169 1.765
H16 6.8 -11.4 -29.2 -1.024 0.386 1.611
H17 -4.1 20.7 -23.7 -1.682 -1.694 0.020
H18 2.8 16.0 48.7 1.108 1.987 0.463
H19 38.1 -0.2 -7.8 1.899 0.917 -0.629
H20 17.8 183.4 -149.6 1.218 2.433 -1.079
H21 13.5 97.8 -56.0 -0.067 1.467 -2.897
H22 -68.3 -35.9 -24.2 -0.987 0.169 -2.681
H23 14.6 -2.2 -0.4 0.658 -0.046 -2.676
H24 -31.1 -1.1 9.3 -2.230 1.372 -0.756
H25 3.9 27.7 109.8 -1.317 2.163 0.489
H26 12.8 106.5 -75.2 -1.344 2.712 -1.086